Computed bonds broken and formed (isolated molecules, 298.15 K, bond dissociation enthalpies in kcal/mol, from a machine-learned potential, ±0.5 kcal/mol)

C#CC(=O)CCC(=O)Br + ClCl (chlorine) -> C#CC(=O)Cl + O=C(Br)CCCl
Broken: C-C in C#CC(=O)CCC(=O)Br 84.3, Cl-Cl in ClCl (chlorine) 57.8
Formed: C-Cl in C#CC(=O)Cl 79.6, C-Cl in O=C(Br)CCCl 83.5
ΔH = 142.1 - 163.1 = -21.0 kcal/mol

CC#CCN(C)C=CC1CCC1 + Cl (hydrogen chloride) -> ClC1CCC1 (chlorocyclobutane) + C=CN(C)CC#CC
Broken: C-C in CC#CCN(C)C=CC1CCC1 103.4, Cl-H in Cl (hydrogen chloride) 103.0
Formed: C-Cl in ClC1CCC1 (chlorocyclobutane) 87.2, C-H in C=CN(C)CC#CC 113.2
ΔH = 206.4 - 200.4 = 6.0 kcal/mol